# Conformers (calculated, isolated molecules, atoms numbered as in the SMILES, hydrogens last, ±0.1 kcal/mol)

## O=C=C(Cc1ccc(F)cc1)OC(F)(F)F

conformer	shape	energy above the lowest (kcal/mol)
1	C2-C3-C4-C5 4°; C3-C4-C5-C6 -92°; C2-C3-O12-C13 -90°; C3-O12-C13-F14 -55°	0.00
2	C2-C3-C4-C5 117°; C3-C4-C5-C6 104°; C2-C3-O12-C13 93°; C3-O12-C13-F14 177°	0.74
3	C2-C3-C4-C5 -120°; C3-C4-C5-C6 -101°; C2-C3-O12-C13 -96°; C3-O12-C13-F14 -58°	0.76
4	C2-C3-C4-C5 -123°; C3-C4-C5-C6 78°; C2-C3-O12-C13 72°; C3-O12-C13-F14 57°	1.22

## C=C[C@H](NC(C)=O)OC(=O)Cc1ccc(C)cc1

conformer	shape	energy above the lowest (kcal/mol)
1	C1-C2-C3-N4 112°; C2-C3-N4-C5 157°; C3-N4-C5-C6 171°; C2-C3-O8-C9 -86°; C3-O8-C9-O10 -2°	0.00
2	C1-C2-C3-N4 -16°; C2-C3-N4-C5 158°; C3-N4-C5-C6 166°; C2-C3-O8-C9 -89°; C3-O8-C9-O10 10°	1.26
3	C1-C2-C3-N4 -132°; C2-C3-N4-C5 160°; C3-N4-C5-C6 173°; C2-C3-O8-C9 -85°; C3-O8-C9-O10 -3°	1.38
4	C1-C2-C3-N4 -18°; C2-C3-N4-C5 158°; C3-N4-C5-C6 170°; C2-C3-O8-C9 -85°; C3-O8-C9-O10 5°	1.88
5	C1-C2-C3-N4 116°; C2-C3-N4-C5 160°; C3-N4-C5-C6 172°; C2-C3-O8-C9 -93°; C3-O8-C9-O10 5°	1.94

## Nc1ccc(C=O)[nH]1

conformer	shape	energy above the lowest (kcal/mol)
1	H9-N1-C2-C3 -11°; C4-C5-C6-O7 180°	0.00
2	H9-N1-C2-C3 -118°; C4-C5-C6-O7 -2°	4.47

14
Nc1ccc(C=O)[nH]1 conformer 1, 0.00 kcal/mol
N 0.920 2.277 0.342
C 0.263 1.052 0.338
C -0.682 0.531 1.209
C -0.944 -0.789 0.787
C -0.163 -1.038 -0.326
C -0.028 -2.195 -1.164
O 0.719 -2.242 -2.130
N 0.569 0.104 -0.578
H 0.519 2.919 1.005
H 0.975 2.709 -0.568
H -1.127 1.056 2.036
H -1.635 -1.486 1.230
H -0.649 -3.059 -0.878
H 1.263 0.159 -1.303

14
Nc1ccc(C=O)[nH]1 conformer 2, 4.47 kcal/mol
N -0.385 2.107 -1.267
C -0.403 0.878 -0.600
C -1.431 -0.010 -0.332
C -0.889 -1.049 0.453
C 0.453 -0.782 0.640
C 1.485 -1.514 1.335
O 1.311 -2.553 1.940
N 0.726 0.408 -0.016
H 0.205 2.097 -2.087
H -1.314 2.388 -1.537
H -2.444 0.086 -0.682
H -1.396 -1.918 0.833
H 2.492 -1.055 1.286
H 1.590 0.917 0.035

## C[C@H](C1CCC1)[C@]12CC[C@H](C(C)(C)C)C[C@@H]1NC2

conformer	shape	energy above the lowest (kcal/mol)
1	C1-C2-C3-C4 -43°; C1-C2-C7-C8 -66°; C9-C10-C11-C12 -67°; C2 on C7 axial; C18 on C7 equatorial; C11 on C10 equatorial; N17 on C16 equatorial	0.00
2	C1-C2-C3-C4 50°; C1-C2-C7-C8 -66°; C9-C10-C11-C12 54°; C2 on C7 axial; C18 on C7 equatorial; C11 on C10 equatorial; N17 on C16 equatorial	0.12
3	C1-C2-C3-C4 69°; C1-C2-C7-C8 -59°; C9-C10-C11-C12 173°; C2 on C7 axial; C18 on C7 equatorial; C11 on C10 equatorial; N17 on C16 equatorial	3.37

## N[C@H]1CCNC1

conformer	shape	energy above the lowest (kcal/mol)
1	H7-N1-C2-C3 -59°	0.00
2	H7-N1-C2-C3 -64°	0.71

16
N[C@H]1CCNC1 conformer 1, 0.00 kcal/mol
N -1.051 0.364 1.661
C -0.061 0.763 0.664
C 1.084 -0.257 0.432
C 0.719 -0.973 -0.881
N -0.684 -0.604 -1.087
C -0.738 0.804 -0.700
H -1.461 -0.515 1.367
H -0.601 0.193 2.551
H 0.327 1.740 0.948
H 2.051 0.238 0.350
H 1.136 -0.951 1.269
H 0.827 -2.055 -0.823
H 1.361 -0.609 -1.693
H -0.978 -0.752 -2.042
H -0.168 1.451 -1.382
H -1.763 1.163 -0.636

16
N[C@H]1CCNC1 conformer 2, 0.71 kcal/mol
N -0.847 1.845 0.648
C 0.099 0.745 0.543
C -0.547 -0.608 0.905
C -0.006 -1.603 -0.134
N 1.152 -0.906 -0.700
C 0.710 0.474 -0.835
H -1.594 1.728 -0.026
H -0.395 2.725 0.434
H 0.914 0.950 1.236
H -1.632 -0.526 0.850
H -0.292 -0.901 1.920
H -0.774 -1.803 -0.891
H 0.296 -2.553 0.302
H 1.446 -1.308 -1.579
H 1.541 1.137 -1.072
H -0.073 0.604 -1.600

## CN(c1ccccc1)c1nnn[nH]1

conformer	shape	energy above the lowest (kcal/mol)
1	C1-N2-C3-C4 30°; C1-N2-C9-N10 17°	0.00
2	C1-N2-C3-C4 150°; C1-N2-C9-N10 175°	2.84